## Calculated reaction thermochemistry (gas phase, 298.15 K, machine-learned potential, ±0.02 eV)

| reaction | type | reaction enthalpy (eV) | Gibbs energy of reaction (eV) |
| --- | --- | --- | --- |
| OCC1C=CCC1 + hydrogen chloride, Cl -> OCC1CCC(Cl)C1 | addition of hydrogen chloride to the C=C bond | -0.615 | -0.158 |
| OCC1C=CCC1 + hydrogen bromide, Br -> OCC1CCCC1Br | addition of hydrogen bromide to the C=C bond | -0.710 | -0.254 |
| OCC1C=CCC1 + water, O -> OCC1CCC(O)C1 | addition of water to the C=C bond | -0.439 | 0.069 |
| OCC1C=CCC1 + methane, C -> CC1C=CCC1 + methanol, CO | exchange of groups with methane | 0.291 | 0.192 |